**Geometry and vibrations (calculated, gas phase, Å, at the energy minimum)**

**O=[N+]([O-])c1ccccc1/C=N\[C@H]1CCC[C@@H](OC(F)(F)F)C1, C14H15F3N2O3**

37
O=[N+]([O-])c1ccccc1/C=N\[C@H]1CCC[C@@H](OC(F)(F)F)C1 C14H15F3N2O3
H -2.58 -3.02 0.09
C 1.93 1.73 0.49
C -1.69 0.89 -3.77
C 3.13 1.54 -0.18
F -1.21 -0.18 -4.42
H 4.39 -0.97 1.73
N -0.86 0.84 1.84
C -1.96 -2.16 -0.18
F -2.43 1.59 -4.61
H 0.06 -0.38 0.35
C 3.73 -0.20 1.37
H 0.29 1.84 3.16
H -0.99 -2.57 -0.49
H -2.68 -2.03 -2.22
C 4.03 0.58 0.26
H 3.36 2.14 -1.04
H -3.59 -1.07 -1.07
O 2.90 -1.85 3.33
H -0.98 1.59 -0.75
H 1.23 2.47 0.14
C -1.58 0.73 -0.47
C 0.27 1.22 2.27
H -0.78 -0.50 -2.05
C -2.59 -1.40 -1.34
O 1.36 -0.46 3.96
O -2.44 0.55 -2.72
C -1.76 -0.18 -1.67
H 4.97 0.43 -0.26
H -1.28 -1.80 1.85
C 1.59 0.96 1.61
N 2.24 -0.83 3.19
H -2.56 1.09 -0.15
C 2.52 0.01 2.03
C -1.76 -1.26 1.04
F -0.63 1.63 -3.43
H -2.73 -0.92 1.41
C -0.93 -0.04 0.68

Frequencies (harmonic, cm-1): 12, 14, 20, 39, 50, 59, 91, 103, 112, 147, 202, 227, 246, 265, 297, 308, 353, 370, 389, 423, 430, 454, 457, 478, 490, 519, 533, 556, 605, 632, 649, 659, 681, 685, 722, 761, 805, 808, 850, 862, 874, 884, 898, 906, 917, 946, 954, 973, 986, 1014, 1043, 1058, 1060, 1083, 1096, 1103, 1122, 1168, 1169, 1173, 1179, 1186, 1217, 1233, 1257, 1280, 1288, 1297, 1310, 1331, 1334, 1346, 1357, 1381, 1384, 1385, 1394, 1394, 1410, 1435, 1475, 1490, 1494, 1498, 1514, 1514, 1587, 1620, 1660, 1692, 2974, 3025, 3040, 3042, 3048, 3058, 3089, 3093, 3100, 3106, 3134, 3188, 3201, 3214, 3232
Zero-point energy: 749 kJ/mol
Entropy at 298.15 K (vibrations below 60 cm^-1 counted as 60): 600.3 J/(mol K)
Rotational constants (GHz): 0.471, 0.153, 0.132

**O=[N+]([O-])c1ccccc1CNc1ccc2ocnc2c1, C14H11N3O3**

31
O=[N+]([O-])c1ccccc1CNc1ccc2ocnc2c1 C14H11N3O3
C 0.03 0.05 -1.67
O 1.18 1.08 3.21
H 1.25 3.79 -1.78
C -0.68 1.03 -2.36
H -0.32 -0.97 -1.66
O -1.14 3.07 -3.13
C 1.62 1.79 -1.07
C -0.88 -2.30 0.79
C 0.22 -0.76 2.21
H 2.28 -2.23 0.67
C -2.03 -2.20 1.57
H -2.87 2.51 -4.10
C 0.91 2.76 -1.75
N 2.01 -0.48 -0.35
N -1.87 0.94 -3.09
N 1.38 0.01 2.65
C 0.28 -1.58 1.09
H -0.88 -2.93 -0.08
H 1.16 -2.34 -0.68
C -2.06 -1.36 2.67
H -2.94 -1.27 3.28
H 2.68 -0.05 0.27
C -0.24 2.34 -2.39
O 2.50 -0.47 2.45
C 1.20 0.44 -1.02
H -2.91 -2.78 1.31
H 2.53 2.06 -0.55
C 1.47 -1.71 0.16
C -2.06 2.14 -3.50
H -0.91 0.05 3.84
C -0.93 -0.62 2.99

Frequencies (harmonic, cm-1): 19, 26, 42, 65, 107, 137, 159, 206, 232, 259, 293, 345, 366, 376, 411, 427, 433, 465, 487, 510, 564, 604, 605, 624, 637, 665, 678, 710, 745, 761, 773, 802, 812, 819, 823, 852, 875, 879, 893, 932, 944, 945, 978, 1009, 1014, 1062, 1100, 1106, 1121, 1135, 1169, 1179, 1182, 1213, 1225, 1253, 1292, 1311, 1323, 1328, 1335, 1378, 1390, 1398, 1464, 1481, 1489, 1518, 1528, 1538, 1560, 1584, 1627, 1657, 1660, 1671, 3052, 3125, 3176, 3177, 3199, 3213, 3220, 3224, 3228, 3276, 3616
Zero-point energy: 617 kJ/mol
Entropy at 298.15 K (vibrations below 60 cm^-1 counted as 60): 521.8 J/(mol K)
Rotational constants (GHz): 0.570, 0.243, 0.210

**O=[N+]([O-])c1ccccc1Cc1nnccc1CCO, C13H13N3O3**

32
O=[N+]([O-])c1ccccc1Cc1nnccc1CCO C13H13N3O3
N 3.40 -1.26 -1.24
C -1.16 -1.83 0.78
C 1.75 -0.36 0.13
H 1.16 1.05 -2.09
H -3.07 2.88 -0.32
H 1.76 -3.71 0.37
H 0.79 0.86 1.60
C 1.13 0.94 0.58
C 0.18 -1.81 1.53
H 0.29 -2.75 2.07
N 2.75 -0.20 -0.74
C 3.03 -2.47 -0.85
O -1.40 0.96 2.20
C 0.01 1.41 -0.33
H -2.69 2.81 -2.78
H 3.60 -3.28 -1.28
C 0.22 1.42 -1.71
H 0.15 -1.01 2.26
C -1.20 1.94 0.11
C -0.74 1.91 -2.59
C 2.01 -2.70 0.07
O -2.25 -1.92 1.67
N -1.54 1.99 1.54
H -2.31 -1.07 2.13
H -0.55 1.88 -3.65
H -1.24 -0.96 0.14
C -1.94 2.43 -2.11
H -1.21 -2.72 0.15
C 1.32 -1.62 0.58
H 1.92 1.69 0.54
C -2.16 2.46 -0.74
O -1.98 3.04 1.98

Frequencies (harmonic, cm-1): 28, 48, 66, 78, 101, 105, 129, 153, 177, 187, 214, 285, 314, 346, 356, 376, 402, 414, 438, 457, 475, 539, 580, 588, 632, 661, 677, 714, 748, 772, 794, 801, 809, 840, 870, 872, 895, 904, 936, 984, 993, 1017, 1028, 1052, 1063, 1071, 1094, 1100, 1125, 1158, 1174, 1177, 1181, 1215, 1222, 1244, 1276, 1307, 1314, 1323, 1333, 1362, 1398, 1400, 1409, 1422, 1469, 1478, 1483, 1505, 1518, 1523, 1581, 1598, 1624, 1626, 1657, 3030, 3066, 3070, 3089, 3122, 3159, 3182, 3190, 3200, 3202, 3211, 3222, 3819
Zero-point energy: 657 kJ/mol
Entropy at 298.15 K (vibrations below 60 cm^-1 counted as 60): 538.7 J/(mol K)
Rotational constants (GHz): 0.552, 0.307, 0.240

**O=[N+]([O-])c1ccccc1NO, C6H6N2O3**

17
O=[N+]([O-])c1ccccc1NO C6H6N2O3
O -1.73 0.08 -2.75
H 1.13 0.18 2.13
N -1.20 1.01 1.24
N -1.70 0.23 -1.54
C -0.45 -0.05 -0.84
C -0.27 0.29 0.51
H -0.89 1.80 2.93
H -2.15 0.79 1.00
C 1.75 -1.01 -0.99
H 2.88 -0.94 0.84
C 0.97 -0.06 1.09
O -2.67 0.59 -0.87
C 0.55 -0.69 -1.58
H 2.52 -1.50 -1.56
H 0.34 -0.91 -2.61
O -1.02 0.89 2.64
C 1.95 -0.69 0.35

Frequencies (harmonic, cm-1): 44, 124, 154, 231, 263, 300, 341, 389, 413, 438, 533, 560, 610, 673, 705, 730, 761, 797, 868, 880, 891, 981, 1005, 1048, 1070, 1113, 1170, 1180, 1260, 1318, 1344, 1371, 1406, 1442, 1491, 1525, 1585, 1627, 1666, 3195, 3216, 3238, 3243, 3576, 3814
Zero-point energy: 327 kJ/mol
Entropy at 298.15 K (vibrations below 60 cm^-1 counted as 60): 393.8 J/(mol K)
Rotational constants (GHz): 1.414, 1.192, 0.651

**O=[N+]([O-])c1ccccc1S[C@H]1CCCC[C@@H]1/N=N/c1ccccc1, C18H19N3O2S**

43
O=[N+]([O-])c1ccccc1S[C@H]1CCCC[C@@H]1/N=N/c1ccccc1 C18H19N3O2S
H 1.74 -1.31 1.22
C -0.41 2.59 2.15
H -4.00 2.29 0.73
H 0.27 -2.14 -1.33
O -2.28 -0.32 -2.09
C 1.18 -1.92 -0.78
C 1.00 0.85 -1.63
H -2.10 2.10 -2.23
N -0.16 -0.56 0.72
H -0.95 4.60 2.66
H 0.59 2.64 2.54
C -1.06 2.12 -1.97
H -0.96 4.23 -1.62
H 2.35 -3.31 -1.93
H -2.44 0.36 0.58
H 0.61 -4.63 -0.76
H 0.69 -4.93 1.69
C 1.52 -4.34 -0.22
H 0.00 -2.63 2.38
C -2.13 1.29 1.04
O -0.54 -1.06 -3.15
S 2.07 -0.56 -1.61
C 0.23 -2.86 1.34
C 1.16 -4.06 1.23
H 2.08 -3.86 1.80
H 3.07 -2.87 -0.39
C 2.13 -3.11 -0.88
C 0.93 3.26 -1.28
C -1.28 3.68 2.21
N 0.13 0.36 1.51
H -0.72 -3.08 0.84
H 2.21 -5.18 -0.29
H 1.45 4.17 -0.99
C -2.99 2.37 1.12
C -0.34 0.93 -2.00
C -2.56 3.57 1.69
N -1.11 -0.24 -2.44
C 0.84 -1.62 0.68
C -0.41 3.30 -1.63
H -3.24 4.41 1.75
C 1.62 2.06 -1.27
H 2.65 2.02 -0.94
C -0.84 1.40 1.55

Frequencies (harmonic, cm-1): 22, 35, 48, 54, 67, 70, 90, 106, 119, 134, 168, 185, 198, 217, 267, 281, 296, 316, 321, 360, 378, 414, 419, 428, 448, 454, 464, 504, 514, 543, 566, 576, 622, 656, 676, 702, 706, 731, 752, 769, 781, 793, 819, 850, 859, 867, 871, 886, 887, 944, 947, 968, 972, 984, 994, 1001, 1009, 1017, 1041, 1058, 1064, 1071, 1081, 1086, 1098, 1114, 1139, 1145, 1157, 1168, 1172, 1175, 1178, 1219, 1227, 1241, 1278, 1279, 1300, 1318, 1324, 1331, 1337, 1345, 1369, 1374, 1380, 1387, 1392, 1393, 1467, 1487, 1490, 1492, 1497, 1499, 1508, 1518, 1569, 1579, 1615, 1637, 1639, 1646, 3024, 3026, 3029, 3032, 3035, 3083, 3084, 3086, 3089, 3098, 3181, 3189, 3190, 3198, 3201, 3208, 3211, 3214, 3224
Zero-point energy: 906 kJ/mol
Entropy at 298.15 K (vibrations below 60 cm^-1 counted as 60): 626.5 J/(mol K)
Rotational constants (GHz): 0.367, 0.191, 0.165

**O=[N+]([O-])c1ccnc(/C=N\O)c1[N+](=O)[O-], C6H4N4O5**

19
O=[N+]([O-])c1ccnc(/C=N\O)c1[N+](=O)[O-] C6H4N4O5
N 1.63 0.47 -0.54
C 0.25 0.28 -0.10
N -0.55 1.68 -2.00
H -2.91 1.09 -0.99
H -3.31 -0.18 1.15
C -2.10 0.66 -0.42
O 2.42 0.85 0.30
C 0.93 -1.14 1.91
C -0.06 -0.45 1.05
H 2.65 -2.68 0.04
O 0.30 2.56 -1.87
O -1.24 1.47 -2.98
C -0.79 0.84 -0.82
O 1.86 0.23 -1.71
N 1.85 -1.95 1.55
C -2.31 -0.04 0.76
H 0.80 -1.03 2.98
O 1.90 -2.09 0.17
N -1.32 -0.58 1.48

Frequencies (harmonic, cm-1): 46, 72, 80, 114, 152, 165, 177, 190, 250, 300, 329, 356, 394, 430, 471, 502, 574, 585, 646, 705, 724, 747, 764, 809, 847, 865, 873, 883, 944, 994, 1001, 1085, 1159, 1240, 1252, 1277, 1331, 1383, 1391, 1394, 1446, 1486, 1602, 1612, 1626, 1644, 1698, 3197, 3212, 3231, 3839
Zero-point energy: 312 kJ/mol
Entropy at 298.15 K (vibrations below 60 cm^-1 counted as 60): 467.0 J/(mol K)
Rotational constants (GHz): 0.972, 0.588, 0.420